## Conformers (calculated, isolated molecules, atoms numbered as in the SMILES, hydrogens last, machine-learned potential, ±0.4 kJ/mol)

### CC(=O)c1ccc(C[C@@H]2C[C@@H]3C[C@@H](C(F)F)C[C@@H]3CN2)cc1

conformer	shape	relative energy (kJ/mol)
1	C1-C2-C4-C5 1°; C6-C7-C8-C9 86°; C7-C8-C9-C10 64°; C12-C13-C14-F15 -177°; C8 on C9 equatorial; C12 on C11 equatorial; C17 on C18 axial	0.00
2	C1-C2-C4-C5 -1°; C6-C7-C8-C9 -75°; C7-C8-C9-C10 -60°; C12-C13-C14-F15 65°; C8 on C9 equatorial; C12 on C11 equatorial; C17 on C18 axial	2.03
3	C1-C2-C4-C5 1°; C6-C7-C8-C9 106°; C7-C8-C9-C10 -60°; C12-C13-C14-F15 65°; C8 on C9 equatorial; C12 on C11 equatorial; C17 on C18 axial	2.23
4	C1-C2-C4-C5 0°; C6-C7-C8-C9 104°; C7-C8-C9-C10 -63°; C12-C13-C14-F15 65°; C8 on C9 equatorial; C12 on C11 equatorial; C17 on C18 axial	2.23

### CC(=O)c1ccc(C[C@@H]2C[C@@H]3C[C@@H](C(F)F)C[C@H]3CN2)cc1

conformer	shape	relative energy (kJ/mol)
1	C1-C2-C4-C5 -1°; C6-C7-C8-C9 -99°; C7-C8-C9-C10 -176°; C12-C13-C14-F15 -65°; C8 on C9 equatorial; C12 on C11 equatorial; C17 on C18 equatorial	0.00
2	C1-C2-C4-C5 1°; C6-C7-C8-C9 80°; C7-C8-C9-C10 -176°; C12-C13-C14-F15 54°; C8 on C9 equatorial; C12 on C11 equatorial; C17 on C18 equatorial	0.08
3	C1-C2-C4-C5 180°; C6-C7-C8-C9 -102°; C7-C8-C9-C10 -178°; C12-C13-C14-F15 58°; C8 on C9 equatorial; C12 on C11 equatorial; C17 on C18 equatorial	0.19
4	C1-C2-C4-C5 0°; C6-C7-C8-C9 -101°; C7-C8-C9-C10 -177°; C12-C13-C14-F15 176°; C8 on C9 equatorial; C12 on C11 equatorial; C17 on C18 equatorial	0.55
5	C1-C2-C4-C5 -2°; C6-C7-C8-C9 99°; C7-C8-C9-C10 -65°; C12-C13-C14-F15 176°; C8 on C9 equatorial; C12 on C11 equatorial; C17 on C18 equatorial	4.50

### CC(=O)c1ccc(C[C@@H]2C[C@@H]3C[C@H](C(F)F)C[C@@H]3CN2)cc1

conformer	shape	relative energy (kJ/mol)
1	C1-C2-C4-C5 0°; C6-C7-C8-C9 103°; C7-C8-C9-C10 -62°; C12-C13-C14-F15 62°; C8 on C9 equatorial; C12 on C11 equatorial; C17 on C18 axial	0.00
2	C1-C2-C4-C5 -1°; C6-C7-C8-C9 -78°; C7-C8-C9-C10 -66°; C12-C13-C14-F15 62°; C8 on C9 equatorial; C12 on C11 equatorial; C17 on C18 axial	0.97
3	C1-C2-C4-C5 0°; C6-C7-C8-C9 -76°; C7-C8-C9-C10 -62°; C12-C13-C14-F15 -62°; C8 on C9 equatorial; C12 on C11 equatorial; C17 on C18 axial	1.67
4	C1-C2-C4-C5 0°; C6-C7-C8-C9 105°; C7-C8-C9-C10 -64°; C12-C13-C14-F15 -57°; C8 on C9 equatorial; C12 on C11 equatorial; C17 on C18 axial	3.87
5	C1-C2-C4-C5 -1°; C6-C7-C8-C9 -74°; C7-C8-C9-C10 -60°; C12-C13-C14-F15 64°; C8 on C9 equatorial; C12 on C11 equatorial; C17 on C18 axial	5.02

### NS(=O)(=O)c1nnn(CCCO)c1NC(=O)O

conformer	shape	relative energy (kJ/mol)
1	H18-N1-S2-O3 48°; N1-S2-C5-N6 38°; N7-N8-C9-C10 46°; N8-C9-C10-C11 68°; C9-C10-C11-O12 66°; hydrogen bond O12-H···O16 1.93 Å; hydrogen bond N14-H···O4 2.21 Å	0.00
2	H18-N1-S2-O3 -137°; N1-S2-C5-N6 48°; N7-N8-C9-C10 74°; N8-C9-C10-C11 -55°; C9-C10-C11-O12 -50°; hydrogen bond O12-H···N7 2.19 Å; hydrogen bond N14-H···O4 2.10 Å	7.39
3	H18-N1-S2-O3 177°; N1-S2-C5-N6 82°; N7-N8-C9-C10 74°; N8-C9-C10-C11 54°; C9-C10-C11-O12 54°; hydrogen bond N14-H···O12 2.00 Å	10.90
4	H18-N1-S2-O3 -48°; N1-S2-C5-N6 -43°; N7-N8-C9-C10 106°; N8-C9-C10-C11 -62°; C9-C10-C11-O12 -179°; hydrogen bond N14-H···O4 2.13 Å	12.30
5	H18-N1-S2-O3 48°; N1-S2-C5-N6 42°; N7-N8-C9-C10 75°; N8-C9-C10-C11 -69°; C9-C10-C11-O12 -172°; hydrogen bond N14-H···O4 2.14 Å	15.67

### O=C(CS)[C@@H](O)[N+](=O)[O-]

conformer	shape	relative energy (kJ/mol)
1	O1-C2-C3-S4 102°; C2-C3-S4-H12 -63°; O1-C2-C5-O6 -15°; C2-C5-O6-H14 24°; C2-C5-N7-O8 -98°; hydrogen bond O6-H···O1 2.08 Å	0.00
2	O1-C2-C3-S4 126°; C2-C3-S4-H12 84°; O1-C2-C5-O6 -5°; C2-C5-O6-H14 18°; C2-C5-N7-O8 83°; hydrogen bond O6-H···O1 2.04 Å	2.65
3	O1-C2-C3-S4 -19°; C2-C3-S4-H12 42°; O1-C2-C5-O6 -15°; C2-C5-O6-H14 25°; C2-C5-N7-O8 84°; hydrogen bond O6-H···O1 2.08 Å	7.41
4	O1-C2-C3-S4 44°; C2-C3-S4-H12 -51°; O1-C2-C5-O6 -8°; C2-C5-O6-H14 19°; C2-C5-N7-O8 -94°; hydrogen bond O6-H···O1 2.05 Å	8.77
5	O1-C2-C3-S4 101°; C2-C3-S4-H12 -55°; O1-C2-C5-O6 -163°; C2-C5-O6-H14 58°; C2-C5-N7-O8 95°	13.07

14
O=C(CS)[C@@H](O)[N+](=O)[O-] conformer 1, 0.00 kJ/mol
O -1.479 -1.070 -0.228
C -0.411 -0.506 -0.199
C 0.861 -1.118 -0.701
S 1.222 -0.398 -2.330
C -0.385 0.935 0.342
O -1.627 1.468 0.397
N 0.234 0.810 1.749
O -0.516 0.772 2.697
O 1.454 0.718 1.778
H 0.758 -2.196 -0.761
H 1.702 -0.844 -0.067
H 0.128 -0.876 -2.935
H 0.308 1.573 -0.198
H -2.251 0.731 0.457

14
O=C(CS)[C@@H](O)[N+](=O)[O-] conformer 2, 2.65 kJ/mol
O 1.564 1.264 0.601
C 0.525 0.699 0.358
C -0.666 0.741 1.275
S -2.178 1.308 0.449
C 0.463 -0.114 -0.952
O 1.587 0.041 -1.688
N 0.278 -1.574 -0.504
O -0.876 -1.905 -0.259
O 1.266 -2.263 -0.383
H -0.443 1.443 2.074
H -0.842 -0.243 1.705
H -2.514 0.115 -0.054
H -0.434 0.097 -1.527
H 2.270 0.390 -1.096

14
O=C(CS)[C@@H](O)[N+](=O)[O-] conformer 3, 7.41 kJ/mol
O -0.832 1.369 0.653
C -0.482 0.325 0.163
C -0.963 -1.034 0.584
S -1.708 -1.086 2.222
C 0.498 0.399 -1.025
O 0.569 1.648 -1.539
N 1.856 -0.049 -0.448
O 2.035 -1.257 -0.395
O 2.611 0.815 -0.063
H -0.128 -1.733 0.570
H -1.664 -1.367 -0.186
H -2.402 0.049 2.087
H 0.286 -0.341 -1.792
H 0.323 2.262 -0.832

14
O=C(CS)[C@@H](O)[N+](=O)[O-] conformer 4, 8.77 kJ/mol
O -1.369 -0.209 1.065
C -0.572 -0.059 0.173
C -0.487 -0.960 -1.032
S -2.116 -1.358 -1.706
C 0.436 1.095 0.319
O 0.149 1.885 1.377
N 1.803 0.402 0.485
O 2.198 0.202 1.612
O 2.354 0.069 -0.555
H 0.043 -1.867 -0.736
H 0.089 -0.493 -1.826
H -2.644 -1.747 -0.540
H 0.545 1.665 -0.601
H -0.428 1.375 1.965

### C[S@@](=O)/C(=C/[N+](=O)[O-])C1CC1

conformer	shape	relative energy (kJ/mol)
1	C1-S2-C4-C5 -117°; C4-C5-N6-O7 151°; S2-C4-C9-C10 41°	0.00
2	C1-S2-C4-C5 -106°; C4-C5-N6-O7 15°; S2-C4-C9-C10 -81°	6.86
3	C1-S2-C4-C5 102°; C4-C5-N6-O7 169°; S2-C4-C9-C10 10°	8.38
4	C1-S2-C4-C5 88°; C4-C5-N6-O7 145°; S2-C4-C9-C10 51°	22.87